Enthalpies of homolysis (computed, gas phase, 298.15 K, some bonds left out, from a machine-learned potential, ±2 kJ/mol):

CSCOC(=O)CC(C)C

bond,radicals formed,enthalpy of homolysis (kJ/mol)
C-S,C[S] + [CH2]OC(=O)CC(C)C,299.1
C-S,[CH3] (methyl radical) + CC(C)CC(=O)OC[S],305.7
C-O,[CH2]SC + CC(C)CC([O])=O,335.9
C-C,[CH2]C(=O)OCSC + C[CH]C (isopropyl radical),353.1
C-C,C[CH]CC(=O)OCSC + [CH3] (methyl radical),371.9
C-C,CSCO[C]=O + [CH2]C(C)C,391.2
C-H,CS[CH]OC(=O)CC(C)C + [H] (hydrogen atom),393.3
C-H,[CH2]SCOC(=O)CC(C)C + [H] (hydrogen atom),394.1
C-H,CSCOC(=O)[CH]C(C)C + [H] (hydrogen atom),395.7
C-H,CSCOC(=O)C[C](C)C + [H] (hydrogen atom),401.5
C-O,CSC[O] + CC(C)C[C]=O,404.8
C-H,[CH2]C(C)CC(=O)OCSC + [H] (hydrogen atom),424.6

CC(=O)NC1CCN1

bond,radicals formed,enthalpy of homolysis (kJ/mol)
C-C,[CH3] (methyl radical) + O=[C]NC1CCN1,368.1
C-H,CC(=O)N[C]1CCN1 + [H] (hydrogen atom),394.1
C-H,CC(=O)NC1C[CH]N1 + [H] (hydrogen atom),397.6
C-N,C[C]=O (acetyl radical) + [NH]C1CCN1,403.3
N-H,CC(=O)NC1CC[N]1 + [H] (hydrogen atom),403.3
C-N,CC([NH])=O + [CH]1CCN1,407.1
C-H,[CH2]C(=O)NC1CCN1 + [H] (hydrogen atom),411.7
C-H,CC(=O)NC1[CH]CN1 + [H] (hydrogen atom),428.5
N-H,CC(=O)[N]C1CCN1 + [H] (hydrogen atom),455.1

C[Si](C)(C)COCOCC(=O)O

bond,radicals formed,enthalpy of homolysis (kJ/mol)
C-O,[CH2][Si](C)(C)C + [O]COCC(=O)O,330.3
C-O,C[Si](C)(C)COC[O] + [CH2]C(=O)O,331.0
C-O,C[Si](C)(C)C[O] + [CH2]OCC(=O)O,339.8
C-Si,C[Si](C)C + [CH2]OCOCC(=O)O,356.8
C-C,[CH2]OCOC[Si](C)(C)C + O=[C]O,368.2
C-H,C[Si](C)(C)COCO[CH]C(=O)O + [H] (hydrogen atom),376.1
C-O,[CH2]OC[Si](C)(C)C + [O]CC(=O)O,378.6
C-H,C[Si](C)(C)[CH]OCOCC(=O)O + [H] (hydrogen atom),383.2
C-Si,[CH3] (methyl radical) + C[Si](C)COCOCC(=O)O,389.6
C-H,C[Si](C)(C)CO[CH]OCC(=O)O + [H] (hydrogen atom),413.6
C-H,[CH2][Si](C)(C)COCOCC(=O)O + [H] (hydrogen atom),424.7
C-O,C[Si](C)(C)COCOC[C]=O + [OH] (hydroxyl radical),454.0
O-H,C[Si](C)(C)COCOCC([O])=O + [H] (hydrogen atom),459.0

O=[N+]([O-])C1COCO1

bond,radicals formed,enthalpy of homolysis (kJ/mol)
C-N,O=[N+][O-] + [CH]1COCO1,245.6
C-H,O=[N+]([O-])[C]1COCO1 + [H] (hydrogen atom),394.2
C-H,O=[N+]([O-])C1[CH]OCO1 + [H] (hydrogen atom),396.6
C-H,O=[N+]([O-])C1CO[CH]O1 + [H] (hydrogen atom),400.7

CS(=O)CC(=O)C=C(O)B(O)O

bond,radicals formed,enthalpy of homolysis (kJ/mol)
C-S,C[S]=O + [CH2]C(=O)C=C(O)B(O)O,194.5
C-S,[CH3] (methyl radical) + O=[S]CC(=O)C=C(O)B(O)O,230.4
C-C,[CH2]S(C)=O + O=[C]C=C(O)B(O)O,361.2
C-H,CS(=O)[CH]C(=O)C=C(O)B(O)O + [H] (hydrogen atom),398.6
O-H,CS(=O)CC(=O)C=C([O])B(O)O + [H] (hydrogen atom),402.0
C-H,[CH2]S(=O)CC(=O)C=C(O)B(O)O + [H] (hydrogen atom),425.5
C-C,CS(=O)C[C]=O + [CH]=C(O)B(O)O,446.0
C-O,CS(=O)CC(=O)C=[C]B(O)O + [OH] (hydroxyl radical),449.5
C-H,CS(=O)CC(=O)[C]=C(O)B(O)O + [H] (hydrogen atom),479.6
O-H,CS(=O)CC(=O)C=C(O)B([O])O + [H] (hydrogen atom),494.2
B-O,CS(=O)CC(=O)C=C(O)[B]O + [OH] (hydroxyl radical),636.3

N#Cc1cnccc1F

bond,radicals formed,enthalpy of homolysis (kJ/mol)
C-H,N#Cc1cn[c]cc1F + [H] (hydrogen atom),454.1
C-H,N#Cc1[c]nccc1F + [H] (hydrogen atom),456.4
C-H,N#Cc1cnc[c]c1F + [H] (hydrogen atom),487.1
C-F,N#Cc1[c]ccnc1 + [F] (fluorine atom),526.3
C-C,[C]#N + Fc1[c]cncc1,556.1

CCC(=O)c1cccc(Br)c1

bond,radicals formed,enthalpy of homolysis (kJ/mol)
C-Br,CCC(=O)c1c[c]ccc1 + [Br] (bromine atom),342.1
C-C,[CH2]C (ethyl radical) + O=[C]c1cccc(Br)c1,354.1
C-C,[CH3] (methyl radical) + [CH2]C(=O)c1cccc(Br)c1,355.0
C-H,C[CH]C(=O)c1cccc(Br)c1 + [H] (hydrogen atom),382.6
C-C,CC[C]=O + Brc1c[c]ccc1,408.3
C-H,[CH2]CC(=O)c1cccc(Br)c1 + [H] (hydrogen atom),426.1
C-H,CCC(=O)c1[c]ccc(Br)c1 + [H] (hydrogen atom),470.6
C-H,CCC(=O)c1c[c]cc(Br)c1 + [H] (hydrogen atom),471.9
C-H,CCC(=O)c1[c]c(Br)ccc1 + [H] (hydrogen atom),472.5
C-H,CCC(=O)c1cc[c]c(Br)c1 + [H] (hydrogen atom),477.7

CC(=O)OC1CC(=O)N(C(F)(F)F)C1

bond,radicals formed,enthalpy of homolysis (kJ/mol)
C-O,CC([O])=O + O=C1C[CH]CN1C(F)(F)F,369.1
C-H,CC(=O)OC1[CH]N(C(F)(F)F)C(=O)C1 + [H] (hydrogen atom),397.5
C-C,[CH3] (methyl radical) + O=[C]OC1CC(=O)N(C(F)(F)F)C1,401.1
C-H,CC(=O)OC1[CH]C(=O)N(C(F)(F)F)C1 + [H] (hydrogen atom),407.6
C-H,[CH2]C(=O)OC1CC(=O)N(C(F)(F)F)C1 + [H] (hydrogen atom),412.5
C-H,CC(=O)O[C]1CC(=O)N(C(F)(F)F)C1 + [H] (hydrogen atom),416.4
C-N,CC(=O)OC1C[N]C(=O)C1 + F[C](F)F,423.9
C-O,C[C]=O (acetyl radical) + [O]C1CC(=O)N(C(F)(F)F)C1,425.2
C-F,CC(=O)OC1CC(=O)N([C](F)F)C1 + [F] (fluorine atom),522.9